Calculated bonds broken and formed (gas phase, 298.15 K, bond dissociation enthalpies in kJ/mol, machine-learned potential, ±2 kJ/mol)

OCCC(CO)CO + methane, C → COCCC(CO)CO + hydrogen, [H][H]
Broken: O-H in OCCC(CO)CO 437.8, C-H in methane, C 438.0
Formed: O-C in COCCC(CO)CO 360.4, H-H in hydrogen, [H][H] 435.4
ΔH = 875.8 - 795.8 = 80.0 kJ/mol

Fc1ccc(Br)[nH]1 + chloromethane, CCl → methane, C + Fc1cc(Cl)c(Br)[nH]1
Broken: H-C in Fc1ccc(Br)[nH]1 504.8, C-Cl in chloromethane, CCl 349.7
Formed: H-C in methane, C 438.0, C-Cl in Fc1cc(Cl)c(Br)[nH]1 424.6
ΔH = 854.5 - 862.6 = -8.1 kJ/mol

C=C(C)CC(=O)C1CC1 + hydrogen peroxide, OO → hydroxycyclopropane, OC1CC1 + C=C(C)CC(=O)O
Broken: C-C in C=C(C)CC(=O)C1CC1 400.3, O-O in hydrogen peroxide, OO 209.5
Formed: C-O in hydroxycyclopropane, OC1CC1 429.6, C-O in C=C(C)CC(=O)O 455.2
ΔH = 609.8 - 884.8 = -275.0 kJ/mol